# Bonds broken and formed, calculated (gas phase, 298.15 K, bond dissociation enthalpies in kJ/mol, ±2 kJ/mol)

CS(=O)(=O)CNCBr + CCl -> C + CS(=O)(=O)CNC(Cl)Br; broken H-C in CS(=O)(=O)CNCBr 399.1, C-Cl in CCl 349.7; formed H-C in C 438.0, C-Cl in CS(=O)(=O)CNC(Cl)Br 316.9; ΔH 748.8 - 754.9 = -6.1 kJ/mol